## Bond strengths (computed, isolated molecules, 298.15 K, ±2 kJ/mol)

### C=Cc1ccncc1CN

bond: radicals formed | bond dissociation enthalpy (kJ/mol)
- C-C: [CH]=C + NCc1[c]ccnc1 | 481.6
- C-C: C=Cc1[c]cncc1 + [CH2]N | 398.0
- C-N: [CH2]c1cnccc1C=C + [NH2] | 308.2
- C-H: [CH]=Cc1ccncc1CN + [H] | 464.4
- C-H: C=[C]c1ccncc1CN + [H] | 428.4
- C-H: C=Cc1[c]cncc1CN + [H] | 471.8
- C-H: C=Cc1c[c]ncc1CN + [H] | 449.6
- C-H: C=Cc1ccn[c]c1CN + [H] | 447.9
- C-H: C=Cc1ccncc1[CH]N + [H] | 340.9
- N-H: C=Cc1ccncc1C[NH] + [H] | 421.6

### N=CB(O)O

- C-B: [CH]=N + O[B]O | 425.0
- B-O: N=C[B]O + [OH] | 638.8
- N-H: [N]=CB(O)O + [H] | 363.6
- C-H: N=[C]B(O)O + [H] | 387.0
- O-H: N=CB([O])O + [H] | 479.8

### C=CC(N)OC=CCCl

- C-C: [CH]=C + N[CH]OC=CCCl | 406.6
- C-N: C=C[CH]OC=CCCl + [NH2] | 316.4
- C-O: C=C[CH]N + [O]C=CCCl | 200.7
- C-O: C=CC(N)[O] + [CH]=CCCl | 425.5
- C-C: [CH]=COC(N)C=C + [CH2]Cl | 425.2
- C-Cl: [CH2]C=COC(N)C=C + [Cl] | 287.0
- C-H: [CH]=CC(N)OC=CCCl + [H] | 468.9
- C-H: C=[C]C(N)OC=CCCl + [H] | 460.1
- C-H: C=C[C](N)OC=CCCl + [H] | 344.2
- N-H: C=CC([NH])OC=CCCl + [H] | 433.6
- C-H: C=CC(N)O[C]=CCCl + [H] | 445.2
- C-H: C=CC(N)OC=[C]CCl + [H] | 463.5
- C-H: C=CC(N)OC=C[CH]Cl + [H] | 350.2